Enthalpies of homolysis of C#CCC(C=O)C=Cc1ccc(C)cc1 (calculated, gas phase, 298.15 K, from a machine-learned potential, ±3 kJ/mol)

| bond | radicals formed | enthalpy of homolysis (kJ/mol) |
| --- | --- | --- |
| C-C | [C]#C + [CH2]C(C=O)C=Cc1ccc(C)cc1 | 527.9 |
| C-C | C#C[CH2] + Cc1ccc(C=C[CH]C=O)cc1 | 225.0 |
| C-C | C#CC[CH]C=Cc1ccc(C)cc1 + [CH]=O | 271.2 |
| C-C | C#CC[CH]C=O + [CH]=Cc1ccc(C)cc1 | 385.6 |
| C-C | [CH]=CC(C=O)CC#C + Cc1cc[c]cc1 | 491.9 |
| C-C | C#CCC(C=O)C=Cc1cc[c]cc1 + [CH3] | 433.8 |
| C-H | [C]#CCC(C=O)C=Cc1ccc(C)cc1 + [H] | 557.8 |
| C-H | C#C[CH]C(C=O)C=Cc1ccc(C)cc1 + [H] | 375.6 |
| C-H | C#CC[C](C=O)C=Cc1ccc(C)cc1 + [H] | 315.5 |
| C-H | C#CCC([C]=O)C=Cc1ccc(C)cc1 + [H] | 377.2 |
| C-H | C#CCC([C]=Cc1ccc(C)cc1)C=O + [H] | 456.5 |
| C-H | C#CCC(C=O)C=[C]c1ccc(C)cc1 + [H] | 433.9 |
| C-H | C#CCC(C=O)C=Cc1[c]cc(C)cc1 + [H] | 468.4 |
| C-H | C#CCC(C=O)C=Cc1c[c]c(C)cc1 + [H] | 470.4 |
| C-H | C#CCC(C=O)C=Cc1ccc([CH2])cc1 + [H] | 368.4 |